Geometry and vibrations, computed (gas phase, Å, at the energy minimum)

**C=Cc1ncc(C(=O)O)nn1, C6H5N3O2**

Harmonic vibrations (cm^-1): 63, 90, 135, 156, 252, 269, 349, 387, 456, 477, 548, 637, 667, 668, 705, 756, 767, 853, 858, 983, 995, 1022, 1036, 1073, 1101, 1175, 1242, 1297, 1323, 1345, 1410, 1434, 1475, 1563, 1606, 1679, 1838, 3165, 3203, 3208, 3264, 3648
Zero-point energy: 70.3 kcal/mol
Entropy at 298.15 K (vibrations below 60 cm^-1 counted as 60): 396.8 J/(mol K)
Rotational constants (GHz): 3.734, 0.628, 0.538

16
C6H5N3O2
H 1.25 -2.91 0.05
N 0.18 -0.92 -1.04
N -0.38 0.16 -1.56
O -1.50 2.25 -2.73
H -1.18 1.37 -2.99
C 1.07 -2.14 0.79
C -1.29 2.38 -1.42
H 1.21 -1.52 2.79
H -0.61 2.00 1.23
N 0.19 0.09 1.13
C -0.66 1.19 -0.77
C 1.40 -2.30 2.07
C -0.37 1.15 0.59
O -1.59 3.36 -0.80
C 0.44 -0.92 0.27
H 1.85 -3.22 2.41

**C[C@@H](CCl)c1ccc2c(C(F)F)cnc(F)c2c1, C13H11ClF3N**

Harmonic vibrations (cm^-1): 17, 48, 66, 73, 95, 129, 130, 159, 181, 227, 236, 244, 275, 312, 325, 370, 427, 457, 481, 503, 524, 537, 559, 565, 656, 659, 703, 711, 738, 782, 809, 817, 857, 866, 903, 920, 935, 939, 994, 1054, 1074, 1084, 1091, 1092, 1129, 1144, 1184, 1198, 1243, 1250, 1278, 1293, 1312, 1324, 1366, 1373, 1375, 1414, 1418, 1424, 1453, 1454, 1478, 1485, 1504, 1510, 1557, 1623, 1651, 1683, 3043, 3053, 3082, 3107, 3120, 3137, 3147, 3179, 3185, 3200, 3226
Zero-point energy: 136.1 kcal/mol
Entropy at 298.15 K (vibrations below 60 cm^-1 counted as 60): 537.5 J/(mol K)
Rotational constants (GHz): 0.662, 0.186, 0.158

29
C13H11ClF3N
C -0.87 -2.56 -2.21
H 1.65 -1.52 -2.82
C 0.12 1.57 2.60
C -0.30 -0.41 -1.15
C -0.45 -1.11 -2.48
C -0.75 2.69 3.08
H -1.98 0.90 -1.48
H -1.27 -0.63 -3.02
C 1.14 1.15 3.40
H 0.66 -1.51 -4.28
H -0.45 3.05 4.06
C -0.08 0.95 1.33
C 0.81 -1.03 -3.32
H -1.80 2.08 0.65
F -0.71 3.74 2.21
Cl -1.29 -3.41 -3.72
H 1.31 1.61 4.36
H -1.75 -2.60 -1.58
H 1.08 0.01 -3.49
F -2.05 2.30 3.15
H 1.40 -1.54 -0.49
H -0.07 -3.12 -1.74
C -1.20 0.62 -0.79
C 0.81 -0.09 0.98
C 1.81 -0.42 1.93
C -1.10 1.29 0.41
N 2.00 0.14 3.07
C 0.69 -0.76 -0.26
F 2.65 -1.40 1.60

**C[C@@H](NC(=O)Nc1nc2c(o1)CCO2)[C@@H]1CCC[C@@H]1S(C)(=O)=O, C14H21N3O5S**

Harmonic vibrations (cm^-1): 14, 25, 33, 40, 63, 90, 101, 116, 131, 140, 146, 179, 187, 191, 203, 219, 225, 236, 271, 272, 314, 331, 342, 366, 384, 393, 438, 478, 496, 504, 511, 540, 613, 617, 634, 640, 674, 725, 736, 745, 753, 772, 776, 783, 807, 848, 854, 876, 911, 914, 933, 937, 962, 968, 975, 987, 991, 1022, 1030, 1046, 1061, 1079, 1116, 1135, 1140, 1152, 1161, 1176, 1194, 1210, 1224, 1235, 1240, 1268, 1270, 1276, 1289, 1310, 1315, 1326, 1341, 1346, 1348, 1357, 1358, 1363, 1374, 1384, 1410, 1429, 1459, 1459, 1465, 1489, 1498, 1503, 1505, 1511, 1517, 1520, 1522, 1614, 1642, 1722, 1771, 3032, 3050, 3050, 3057, 3064, 3066, 3076, 3077, 3083, 3090, 3106, 3107, 3114, 3130, 3132, 3144, 3161, 3165, 3185, 3513, 3648
Zero-point energy: 226.8 kcal/mol
Entropy at 298.15 K (vibrations below 60 cm^-1 counted as 60): 650.0 J/(mol K)
Rotational constants (GHz): 0.507, 0.105, 0.099

44
C14H21N3O5S
C -1.49 -2.42 -3.38
H -1.78 -1.19 2.52
C -0.33 -0.05 1.40
H 4.24 1.58 3.74
H -0.78 -1.03 -0.46
C -1.28 -0.22 2.57
H -3.72 -3.34 -5.02
H 2.20 3.57 0.06
C 1.22 1.61 0.16
H -2.81 -2.49 -6.28
H 1.68 0.69 -0.22
H 0.84 1.73 3.53
N -1.02 -0.24 0.12
C 1.36 1.57 2.59
H 1.45 3.67 2.29
C 2.10 2.82 2.10
H -3.23 0.93 -1.88
H 4.14 -0.03 4.48
H -2.04 0.56 2.55
H 3.29 2.23 0.38
N -2.52 0.28 -1.58
H 0.57 2.00 -0.63
C -1.96 0.61 -0.33
O -2.92 -0.78 -3.56
H -0.73 -0.17 3.51
H 3.00 1.23 5.00
H -1.79 -4.86 -5.19
H 3.04 3.02 2.62
C -2.77 -2.85 -5.26
C -2.24 -0.77 -2.39
S 2.47 0.21 2.93
N -1.38 -1.73 -2.20
H -0.37 2.07 1.52
C 0.40 1.30 1.42
C -2.36 -1.87 -4.22
O -1.01 -3.63 -3.73
C -1.55 -3.81 -5.08
O 1.72 -0.84 3.55
O -2.36 1.61 0.23
H 0.41 -0.85 1.42
H -0.76 -3.52 -5.77
O 3.25 -0.07 1.75
C 2.29 2.62 0.59
C 3.57 0.84 4.17

**C[C@@H](NC(=O)Nc1nc2c(o1)CCO2)[C@H]1CCC[C@H]1S(C)(=O)=O, C14H21N3O5S**

Harmonic vibrations (cm^-1): 12, 24, 41, 52, 71, 84, 91, 102, 133, 144, 161, 174, 190, 198, 206, 220, 226, 246, 276, 278, 305, 331, 335, 345, 382, 400, 456, 479, 492, 498, 505, 576, 618, 644, 664, 668, 674, 701, 740, 740, 743, 766, 770, 776, 784, 852, 867, 878, 907, 920, 933, 936, 967, 974, 979, 984, 993, 1011, 1021, 1058, 1071, 1080, 1090, 1126, 1136, 1152, 1170, 1180, 1193, 1214, 1226, 1229, 1246, 1265, 1272, 1276, 1292, 1301, 1307, 1333, 1339, 1348, 1350, 1358, 1362, 1363, 1374, 1385, 1417, 1422, 1456, 1460, 1465, 1488, 1495, 1498, 1504, 1517, 1519, 1521, 1522, 1583, 1649, 1717, 1762, 2993, 3028, 3042, 3057, 3064, 3072, 3072, 3076, 3078, 3085, 3102, 3108, 3118, 3123, 3139, 3141, 3157, 3165, 3185, 3491, 3648
Zero-point energy: 226.7 kcal/mol
Entropy at 298.15 K (vibrations below 60 cm^-1 counted as 60): 646.9 J/(mol K)
Rotational constants (GHz): 0.394, 0.169, 0.141

44
C14H21N3O5S
H 4.02 -4.77 1.12
C 1.30 -3.32 0.27
C -0.38 2.78 1.01
C -1.53 2.18 0.21
H 1.33 3.72 0.05
C -0.72 -0.16 2.42
H 0.35 2.00 1.23
C -1.03 2.23 -1.26
C 0.46 1.28 -3.42
H -3.78 -0.46 0.46
C -3.25 0.32 -0.08
C 2.58 -4.91 -0.52
C -0.37 3.62 -1.31
O 1.84 -2.75 2.32
N 0.35 -2.40 0.64
H -2.60 1.23 1.75
C 2.94 -4.80 0.99
H -2.35 2.92 0.20
C -2.16 0.91 0.80
H 0.37 3.71 -2.11
O -0.57 -0.32 -1.69
N -1.19 -0.11 1.16
O 1.34 1.10 -0.98
H 2.54 -5.63 1.58
H 0.60 -1.12 3.62
H -0.47 1.27 -3.98
H 3.37 -4.44 -1.12
H -2.84 -0.10 -0.99
H 1.09 0.45 -3.73
H 2.42 -5.93 -0.86
H 0.04 4.85 0.43
H -1.15 4.35 -1.50
C 0.25 3.84 0.09
C 2.22 -3.52 1.23
H -1.85 2.12 -1.97
H -0.73 3.19 1.96
C 0.75 -2.10 1.84
O 1.35 -4.16 -0.78
H -0.86 -0.77 0.47
N 0.22 -1.17 2.69
S 0.12 0.94 -1.71
O -1.03 0.59 3.33
H -3.98 1.10 -0.34
H 0.99 2.22 -3.53

**C=C(C)COCc1cccs1, C9H12OS**

Harmonic vibrations (cm^-1): 34, 38, 58, 103, 130, 174, 243, 279, 357, 400, 415, 431, 500, 572, 578, 651, 686, 714, 723, 766, 837, 845, 873, 915, 927, 940, 972, 993, 1020, 1058, 1063, 1093, 1100, 1118, 1200, 1252, 1287, 1317, 1333, 1378, 1389, 1408, 1415, 1454, 1480, 1482, 1494, 1496, 1503, 1579, 1707, 3018, 3027, 3034, 3090, 3097, 3102, 3130, 3137, 3206, 3224, 3226, 3252
Zero-point energy: 119.1 kcal/mol
Entropy at 298.15 K (vibrations below 60 cm^-1 counted as 60): 444.5 J/(mol K)
Rotational constants (GHz): 2.042, 0.568, 0.497

23
C9H12OS
C -0.16 -1.59 1.50
C -1.19 -2.20 2.27
H 0.71 -1.11 1.92
H -0.01 1.83 1.46
H 1.13 2.80 -2.38
H -1.24 0.77 -0.19
H 2.00 1.31 -2.09
H -1.17 1.62 -1.74
O -0.22 -0.14 -1.75
C -0.40 -1.65 0.16
S -1.88 -2.45 -0.18
C 0.73 2.14 0.73
H 1.56 2.73 1.08
C -0.59 1.03 -1.03
H 0.75 -1.89 -1.64
H -3.08 -3.22 1.80
C -2.18 -2.71 1.49
C 0.60 1.81 -0.55
H -1.19 -2.26 3.35
H 1.36 -0.67 -0.50
C 0.45 -1.10 -0.95
H 2.42 2.76 -1.17
C 1.60 2.20 -1.60

**C#Cc1cc(C[C@@H]2CC[C@H](C)C[C@@]2(F)NN)cc(B(O)O)c1, C16H22BFN2O2**

Harmonic vibrations (cm^-1): 14, 23, 25, 48, 78, 95, 104, 111, 145, 155, 162, 189, 208, 226, 246, 261, 280, 300, 312, 334, 343, 363, 370, 376, 410, 431, 451, 460, 478, 491, 496, 522, 534, 560, 566, 579, 595, 620, 633, 662, 675, 703, 722, 782, 800, 832, 842, 870, 880, 897, 917, 930, 935, 950, 958, 963, 978, 996, 999, 1005, 1016, 1034, 1036, 1054, 1098, 1124, 1140, 1156, 1160, 1180, 1184, 1222, 1233, 1252, 1270, 1290, 1292, 1306, 1309, 1330, 1338, 1340, 1350, 1365, 1388, 1390, 1398, 1401, 1407, 1413, 1423, 1462, 1480, 1482, 1492, 1497, 1504, 1506, 1510, 1523, 1636, 1642, 1673, 2164, 3008, 3012, 3025, 3032, 3048, 3053, 3063, 3069, 3093, 3099, 3109, 3113, 3122, 3160, 3173, 3179, 3462, 3474, 3484, 3600, 3860, 3894
Zero-point energy: 230.9 kcal/mol
Entropy at 298.15 K (vibrations below 60 cm^-1 counted as 60): 635.2 J/(mol K)
Rotational constants (GHz): 0.410, 0.152, 0.119

44
C16H22BFN2O2
H 1.30 0.69 -2.91
O -3.69 3.14 3.95
H 0.22 -0.56 -2.34
H 3.14 -2.53 -3.55
N 4.39 -1.66 0.66
H 0.26 1.34 -0.74
C 2.32 -1.81 -3.52
C -3.38 1.36 -0.13
C 1.10 0.64 -0.77
N 3.29 -0.76 0.66
H -5.66 2.33 -2.88
H -4.33 3.33 3.26
C 1.16 -0.06 -2.13
C 0.95 -0.35 0.39
H 5.24 -1.11 0.58
H 2.97 -2.79 -1.02
C 2.07 -1.40 0.31
C -0.44 -1.01 0.43
F 1.79 -2.41 1.28
C -4.26 1.73 -1.19
C -2.63 1.59 2.17
H 1.08 0.19 1.33
C 2.14 -2.08 -1.03
H -2.31 -0.07 -1.33
C 2.29 -1.09 -2.18
H 3.24 -0.56 -2.03
H 3.17 -0.31 1.57
H -0.45 -1.75 1.23
H -4.25 2.71 1.26
C -1.53 0.01 0.67
C -5.01 2.05 -2.09
H 2.01 1.21 -0.62
C -3.49 1.95 1.12
H 1.39 -2.35 -3.68
B -2.73 2.25 3.59
H -0.64 -1.54 -0.50
C -2.39 0.39 -0.35
H 1.22 -2.66 -1.16
H -1.00 0.33 2.72
C -1.66 0.62 1.92
H 2.46 -1.10 -4.34
O -1.80 1.91 4.52
H -1.95 2.36 5.35
H 4.43 -2.19 1.53